Conformers, computed (gas phase, atoms numbered as in the SMILES, hydrogens last, ±0.004 eV)

**CC(=O)c1ccc(N)nn1**

conformer	shape	relative energy (eV)
1	C1-C2-C4-C5 179°; C6-C7-N8-H16 -26°	0.000
2	C1-C2-C4-C5 9°; C6-C7-N8-H16 27°	0.316

**CC(=O)c1ccc(S(C)(=O)=O)nn1**

conformer	shape	relative energy (eV)
1	C1-C2-C4-C5 -179°; C6-C7-S8-C9 -142°	0.000
2	C1-C2-C4-C5 1°; C6-C7-S8-C9 180°	0.305

**CC(C)(C)c1ccc(C=O)nn1**

conformer	shape	relative energy (eV)
1	C1-C2-C5-C6 0°; C7-C8-C9-O10 0°	0.000
2	C1-C2-C5-C6 -121°; C7-C8-C9-O10 180°	0.237

**CC(C)(C)c1ccc(CO)nn1**

conformer	shape	relative energy (eV)
1	C1-C2-C5-C6 -120°; C7-C8-C9-O10 -179°; C8-C9-O10-H26 -2°; hydrogen bond O10-H···N11 1.98 Å	0.000
2	C1-C2-C5-C6 -121°; C7-C8-C9-O10 -1°; C8-C9-O10-H26 180°	0.075
3	C1-C2-C5-C6 -121°; C7-C8-C9-O10 82°; C8-C9-O10-H26 63°	0.078

**CC(C)(C)c1cccnn1**

conformer	shape	relative energy (eV)
1	C1-C2-C5-C6 0°	0.000
2	C1-C2-C5-C6 -180°	0.021

**CC(C)c1ccc(Br)nn1**

conformer	shape	relative energy (eV)
1	C1-C2-C4-C5 -118°	0.000
2	C1-C2-C4-C5 62°	0.004